## Calculated isomers of C4H7FO3 (gas phase, 298.15 K, ±0.8 kJ/mol)

| isomer | relative enthalpy (kJ/mol) |
| --- | --- |
| O=C[C@@H](O)[C@@H](O)CF | 1.5 |
| O=C[C@@H](O)[C@H](O)CF | 0.0 |